Enthalpies of homolysis (calculated, gas phase, 298.15 K, some bonds left out, machine-learned potential, ±2 kJ/mol)

CC(=O)N1CCC(Br)CC1:

bond	radicals formed	enthalpy of homolysis (kJ/mol)
C-H	[CH2]C(=O)N1CCC(Br)CC1 + hydrogen atom ([H])	414.0
C-H	CC(=O)N1CC[C](Br)CC1 + hydrogen atom ([H])	408.4
C-H	CC(=O)N1C[CH]C(Br)CC1 + hydrogen atom ([H])	407.5
C-H	CC(=O)N1[CH]CC(Br)CC1 + hydrogen atom ([H])	387.5
C-N	acetyl radical (C[C]=O) + BrC1CC[N]CC1	382.2
C-C	methyl radical ([CH3]) + O=[C]N1CCC(Br)CC1	360.1
C-Br	CC(=O)N1CC[CH]CC1 + bromine atom ([Br])	299.3

CC(=O)Nc1c(O)cc(F)c(C(C)B(O)O)c1C#N:

bond	radicals formed	enthalpy of homolysis (kJ/mol)
B-O	CC(=O)Nc1c(O)cc(F)c(C(C)[B]O)c1C#N + hydroxyl radical ([OH])	630.9
C-C	CC(=O)Nc1[c]c(C(C)B(O)O)c(F)cc1O + [C]#N	567.5
C-F	CC(=O)Nc1c(O)c[c]c(C(C)B(O)O)c1C#N + fluorine atom ([F])	527.2
C-H	CC(=O)Nc1c(O)[c]c(F)c(C(C)B(O)O)c1C#N + hydrogen atom ([H])	490.9
C-N	CC([NH])=O + CC(B(O)O)c1c(C#N)[c]c(O)cc1F	490.0
C-O	CC(=O)Nc1[c]cc(F)c(C(C)B(O)O)c1C#N + hydroxyl radical ([OH])	483.6
O-H	CC(=O)Nc1c(O)cc(F)c(C(C)B([O])O)c1C#N + hydrogen atom ([H])	479.7
C-C	CC(=O)Nc1c(C#N)[c]c(F)cc1O + C[CH]B(O)O	423.4
C-H	[CH2]C(B(O)O)c1c(F)cc(O)c(NC(C)=O)c1C#N + hydrogen atom ([H])	421.2
C-H	[CH2]C(=O)Nc1c(O)cc(F)c(C(C)B(O)O)c1C#N + hydrogen atom ([H])	409.9
N-H	CC(=O)[N]c1c(O)cc(F)c(C(C)B(O)O)c1C#N + hydrogen atom ([H])	397.5
O-H	CC(=O)Nc1c([O])cc(F)c(C(C)B(O)O)c1C#N + hydrogen atom ([H])	391.7
C-C	methyl radical ([CH3]) + CC(B(O)O)c1c(F)cc(O)c(N[C]=O)c1C#N	388.4
C-B	C[CH]c1c(F)cc(O)c(NC(C)=O)c1C#N + O[B]O	372.6
C-H	C[C](B(O)O)c1c(F)cc(O)c(NC(C)=O)c1C#N + hydrogen atom ([H])	370.7
C-N	acetyl radical (C[C]=O) + CC(B(O)O)c1c(F)cc(O)c([NH])c1C#N	330.6
C-C	CC(=O)Nc1c(O)cc(F)c([CH]B(O)O)c1C#N + methyl radical ([CH3])	317.1

CP(C)CCCl:

bond	radicals formed	enthalpy of homolysis (kJ/mol)
C-H	[CH2]P(C)CCCl + hydrogen atom ([H])	408.7
C-H	CP(C)C[CH]Cl + hydrogen atom ([H])	401.9
C-H	CP(C)[CH]CCl + hydrogen atom ([H])	396.2
C-Cl	[CH2]CP(C)C + chlorine atom ([Cl])	348.2
C-C	[CH2]P(C)C + [CH2]Cl	347.9
C-P	methyl radical ([CH3]) + C[P]CCCl	311.0
C-P	C[P]C + [CH2]CCl	302.5

OC(O)(Br)Cc1cccs1:

bond	radicals formed	enthalpy of homolysis (kJ/mol)
C-H	OC(O)(Br)Cc1cc[c]s1 + hydrogen atom ([H])	493.2
C-H	OC(O)(Br)Cc1[c]ccs1 + hydrogen atom ([H])	485.2
C-H	OC(O)(Br)Cc1c[c]cs1 + hydrogen atom ([H])	484.0
C-C	[CH2]C(O)(O)Br + [c]1cccs1	457.5
C-O	hydroxyl radical ([OH]) + O[C](Br)Cc1cccs1	420.6
C-H	OC(O)(Br)[CH]c1cccs1 + hydrogen atom ([H])	372.0
C-C	O[C](O)Br + [CH2]c1cccs1	316.2
C-Br	O[C](O)Cc1cccs1 + bromine atom ([Br])	290.3